Bond strengths (computed, isolated molecules, 298.15 K, ±0.5 kcal/mol):

CCc1coc(N)n1:

bond: radicals formed; bond dissociation enthalpy (kcal/mol)
- C-C: [CH3] + [CH2]c1coc(N)n1; 77.8
- C-H: C[CH]c1coc(N)n1 + [H]; 87.4
- N-H: CCc1coc([NH])n1 + [H]; 87.8
- C-H: [CH2]Cc1coc(N)n1 + [H]; 102.0
- C-C: [CH2]C + Nc1n[c]co1; 110.4
- C-N: CCc1co[c]n1 + [NH2]; 114.7
- C-H: CCc1[c]oc(N)n1 + [H]; 121.9

CCc1coc(O)n1:

- O-H: CCc1coc([O])n1 + [H]; 76.7
- C-C: [CH3] + [CH2]c1coc(O)n1; 78.0
- C-H: C[CH]c1coc(O)n1 + [H]; 87.5
- C-H: [CH2]Cc1coc(O)n1 + [H]; 102.1
- C-C: [CH2]C + Oc1n[c]co1; 111.0
- C-O: CCc1co[c]n1 + [OH]; 121.5
- C-H: CCc1[c]oc(O)n1 + [H]; 122.2

CCc1coc(S)n1:

- C-C: [CH3] + [CH2]c1coc(S)n1; 78.7
- S-H: CCc1coc([S])n1 + [H]; 79.4
- C-H: C[CH]c1coc(S)n1 + [H]; 88.1
- C-S: CCc1co[c]n1 + [SH]; 93.5
- C-H: [CH2]Cc1coc(S)n1 + [H]; 102.2
- C-C: [CH2]C + Sc1n[c]co1; 110.9
- C-H: CCc1[c]oc(S)n1 + [H]; 121.9

CCc1coc(SC)n1:

- C-S: CCc1coc([S])n1 + [CH3]; 67.8
- C-C: [CH3] + [CH2]c1coc(SC)n1; 78.5
- C-H: C[CH]c1coc(SC)n1 + [H]; 87.9
- C-S: CCc1co[c]n1 + C[S]; 93.6
- C-H: [CH2]Sc1nc(CC)co1 + [H]; 95.9
- C-H: [CH2]Cc1coc(SC)n1 + [H]; 102.1
- C-C: [CH2]C + CSc1n[c]co1; 110.6
- C-H: CCc1[c]oc(SC)n1 + [H]; 121.5

CCc1cocn1:

- C-C: [CH3] + [CH2]c1cocn1; 79.1
- C-H: C[CH]c1cocn1 + [H]; 88.6
- C-H: [CH2]Cc1cocn1 + [H]; 102.1
- C-C: [CH2]C + [c]1cocn1; 110.6
- C-H: CCc1co[c]n1 + [H]; 118.5
- C-H: CCc1[c]ocn1 + [H]; 121.4

CCc1nc(C=O)co1:

- C-C: [CH3] + [CH2]c1nc(C=O)co1; 78.8
- C-H: C[CH]c1nc(C=O)co1 + [H]; 87.3
- C-H: CCc1nc([C]=O)co1 + [H]; 91.8
- C-H: [CH2]Cc1nc(C=O)co1 + [H]; 102.6
- C-C: CCc1n[c]co1 + [CH]=O; 104.4
- C-C: [CH2]C + O=Cc1co[c]n1; 113.4
- C-H: CCc1nc(C=O)[c]o1 + [H]; 122.0

CCc1nc(CN)co1:

- C-N: [CH2]c1coc(CC)n1 + [NH2]; 74.5
- C-C: [CH3] + [CH2]c1nc(CN)co1; 78.1
- C-H: CCc1nc([CH]N)co1 + [H]; 81.4
- C-H: C[CH]c1nc(CN)co1 + [H]; 86.8
- N-H: CCc1nc(C[NH])co1 + [H]; 100.6
- C-H: [CH2]Cc1nc(CN)co1 + [H]; 102.6
- C-C: CCc1n[c]co1 + [CH2]N; 103.3
- C-C: [CH2]C + NCc1co[c]n1; 111.9
- C-H: CCc1nc(CN)[c]o1 + [H]; 121.1

CCc1nc(CO)co1:

- C-C: [CH3] + [CH2]c1nc(CO)co1; 78.2
- C-O: [CH2]c1coc(CC)n1 + [OH]; 82.5
- C-H: CCc1nc([CH]O)co1 + [H]; 82.6
- C-H: C[CH]c1nc(CO)co1 + [H]; 86.9
- C-H: [CH2]Cc1nc(CO)co1 + [H]; 102.5
- O-H: CCc1nc(C[O])co1 + [H]; 105.9
- C-C: CCc1n[c]co1 + [CH2]O; 107.1
- C-C: [CH2]C + OCc1co[c]n1; 112.4
- C-H: CCc1nc(CO)[c]o1 + [H]; 121.2